## Electron affinities of radicals, computed (gas phase, 298.15 K, machine-learned potential, ±0.4 kcal/mol)

radical	anion	electron affinity (kcal/mol)
C=CC1=C[C]1C=O	C=CC1=C[C-]1C=O	23.7
[NH]Cc1nc(F)co1	[NH-]Cc1nc(F)co1	30.0
C=C(C)[C](C)C=O	C=C(C)[C-](C)C=O	42.9
COCC(C)C[S]	COCC(C)C[S-]	48.1